A distorted molecule: calculated positions (Å), displacements from the relaxed shape (Å), forces (eV/Å, ±0.009) and work on the way back, half of force times distance (eV); atoms in the order of the SMILES, hydrogens last

**C=C[C@@H](OC(=O)Cc1ccco1)c1ccncc1**

{"atoms": ["C", "C", "C", "O", "C", "O", "C", "C", "C", "C", "C", "O", "C", "C", "C", "N", "C", "C", "H", "H", "H", "H", "H", "H", "H", "H", "H", "H", "H", "H", "H"],
 "positions": [[-0.389, -2.926, -2.926], [0.1, -1.85, -2.059], [-0.671, -1.438, -1.009], [0.164, -1.523, 0.215], [-0.347, -1.472, 1.349], [-1.654, -1.503, 1.485], [0.642, -1.352, 2.461], [1.28, -0.024, 2.447], [2.538, 0.362, 2.142], [2.608, 1.693, 2.126], [1.344, 2.202, 2.369], [0.553, 1.1, 2.494], [-1.046, 0.105, -1.18], [-2.311, 0.447, -1.716], [-2.567, 1.856, -1.877], [-1.624, 2.728, -1.595], [-0.521, 2.52, -1.023], [-0.124, 1.106, -0.79], [-1.284, -3.331, -2.763], [0.227, -3.149, -3.788], [1.01, -1.445, -2.31], [-1.595, -2.004, -0.774], [1.369, -2.069, 2.371], [0.078, -1.431, 3.408], [3.343, -0.254, 1.867], [3.424, 2.416, 1.933], [0.897, 3.101, 2.622], [-2.965, -0.272, -1.933], [-3.501, 2.097, -2.33], [0.16, 3.23, -0.756], [0.8, 0.836, -0.361]],
 "displacements": [[-0.018, -0.071, 0.0], [0.006, 0.042, 0.077], [-0.001, -0.075, -0.045], [-0.023, -0.014, 0.03], [0.09, -0.034, -0.03], [-0.026, -0.058, -0.035], [0.064, -0.04, -0.033], [-0.012, -0.013, 0.051], [-0.024, 0.025, 0.071], [0.008, -0.077, 0.045], [-0.005, 0.027, -0.036], [0.018, -0.002, -0.108], [-0.024, 0.011, -0.035], [-0.072, -0.016, -0.012], [-0.058, 0.043, 0.018], [0.037, -0.064, -0.024], [-0.024, 0.096, 0.009], [0.006, 0.002, 0.009], [0.043, -0.008, -0.03], [0.04, 0.049, -0.004], [-0.04, -0.024, 0.021], [-0.015, -0.061, 0.035], [0.062, 0.046, -0.036], [0.031, -0.031, -0.031], [-0.023, 0.088, 0.018], [-0.019, 0.009, 0.055], [0.003, -0.037, 0.083], [0.008, 0.011, 0.045], [-0.048, -0.025, -0.008], [-0.021, 0.004, 0.013], [-0.025, -0.041, -0.017]],
 "forces": [[5.433, 5.596, 2.027], [-1.571, -6.832, -6.062], [-2.921, 3.273, 4.338], [2.515, -0.083, -3.876], [-7.836, -0.139, 2.666], [5.234, 0.194, 0.196], [-2.557, 1.927, 1.393], [0.517, 0.769, -1.203], [0.981, -3.296, -0.18], [0.052, 6.371, -0.145], [1.365, -3.383, -0.416], [-2.136, 0.348, 1.291], [0.319, -0.369, 0.54], [3.492, 4.436, 1.39], [1.186, -4.033, 0.042], [-3.258, 3.569, -1.157], [1.554, -6.907, 0.743], [-2.38, 1.372, -1.126], [-3.321, -1.71, 0.566], [-0.303, -0.25, 0.041], [1.899, 1.115, -0.24], [0.605, 0.269, -0.461], [1.686, -1.733, -0.087], [0.277, -0.384, -0.462], [0.715, -0.912, 0.051], [-0.269, -1.114, 0.182], [-0.569, 1.479, 0.054], [-2.696, -2.609, -0.933], [-0.356, 0.893, -0.132], [1.394, 2.28, 0.472], [0.947, -0.135, 0.487]],
 "work": [[0.248], [0.382], [0.219], [0.086], [0.39], [0.077], [0.143], [0.039], [0.059], [0.248], [0.042], [0.089], [0.015], [0.17], [0.121], [0.161], [0.347], [0.011], [0.073], [0.012], [0.054], [0.021], [-0.014], [-0.017], [0.048], [-0.003], [0.026], [0.046], [0.002], [0.007], [0.013]]}

Sum of the work: 3.115 eV. Energy above the relaxed shape: 3.160 eV